# Bond lengths and angles, computed (isolated molecules, atoms numbered as in the SMILES, hydrogens last)

## CC=C=Cc1ccccc1

bond: length (Å)
- C1-C2: 1.503
- C2=C3: 1.307
- C3=C4: 1.314
- C4-C5: 1.471
- C5:C6: 1.396
- C6:C7: 1.391
- C7:C8: 1.389
- C8:C9: 1.393
- C9:C10: 1.386
- C10:C5: 1.398

angle: value (degrees)
- C1-C2-C3: 124.3
- C2-C3-C4: 179.5
- C3-C4-C5: 125.0
- C4-C5-C6: 119.3
- C4-C5-C10: 121.9
- C6-C5-C10: 118.7
- C5-C6-C7: 120.8
- C6-C7-C8: 120.1
- C7-C8-C9: 119.6
- C8-C9-C10: 120.4
- C9-C10-C5: 120.5

## CCC=C=CCCF

bond: length (Å)
- C1-C2: 1.519
- C2-C3: 1.507
- C3=C4: 1.309
- C4=C5: 1.310
- C5-C6: 1.505
- C6-C7: 1.508
- C7-F8: 1.389

angle: value (degrees)
- C1-C2-C3: 114.0
- C2-C3-C4: 124.7
- C3-C4-C5: 179.3
- C4-C5-C6: 124.6
- C5-C6-C7: 112.7
- C6-C7-F8: 109.2

## CCC=C=CCOC(F)(F)F

bond: length (Å)
- C1-C2: 1.525
- C2-C3: 1.504
- C3=C4: 1.307
- C4=C5: 1.309
- C5-C6: 1.492
- C6-O7: 1.446
- O7-C8: 1.335
- C8-F9: 1.339
- C8-F10: 1.340
- C8-F11: 1.320

angle: value (degrees)
- C1-C2-C3: 111.7
- C2-C3-C4: 124.1
- C3-C4-C5: 179.3
- C4-C5-C6: 122.3
- C5-C6-O7: 107.2
- C6-O7-C8: 114.8
- O7-C8-F9: 112.7
- O7-C8-F10: 112.7
- O7-C8-F11: 108.6
- F9-C8-F10: 106.3
- F9-C8-F11: 108.3
- F10-C8-F11: 108.1

## CCC=C=CCS(C)(=O)=O

bond: length (Å)
- C1-C2: 1.525
- C2-C3: 1.505
- C3=C4: 1.308
- C4=C5: 1.310
- C5-C6: 1.497
- C6-S7: 1.784
- S7-C8: 1.766
- S7=O9: 1.434
- S7=O10: 1.434

angle: value (degrees)
- C1-C2-C3: 111.7
- C2-C3-C4: 124.1
- C3-C4-C5: 178.9
- C4-C5-C6: 122.5
- C5-C6-S7: 112.4
- C6-S7-C8: 103.8
- C6-S7-O9: 107.5
- C6-S7-O10: 108.0
- C8-S7-O9: 108.1
- C8-S7-O10: 108.1
- O9-S7-O10: 120.2

## CCC=C=CC[Si](C)(C)C

bond: length (Å)
- C1-C2: 1.526
- C2-C3: 1.505
- C3=C4: 1.309
- C4=C5: 1.311
- C5-C6: 1.504
- C6-Si7: 1.885
- Si7-C8: 1.869
- Si7-C9: 1.867
- Si7-C10: 1.869

angle: value (degrees)
- C1-C2-C3: 111.9
- C2-C3-C4: 124.4
- C3-C4-C5: 178.9
- C4-C5-C6: 124.7
- C5-C6-Si7: 111.8
- C6-Si7-C8: 109.0
- C6-Si7-C9: 108.8
- C6-Si7-C10: 109.2
- C8-Si7-C9: 110.2
- C8-Si7-C10: 109.9
- C9-Si7-C10: 109.8